## Computed geometry (gas phase, Å, at the energy minimum)

14
C4H8OS
H -3.3347 0.5350 -0.1122
C -1.5235 -0.9152 -0.0096
C -0.6422 0.0757 -0.1574
S -3.2695 -0.7923 0.0411
H 1.0304 -1.2198 -0.0173
O 1.3807 0.2383 -1.4475
C 0.8368 -0.1547 -0.1870
H 0.8716 -0.1973 -2.1345
H -1.1834 -1.9378 0.1051
H 1.3620 1.7221 0.7089
C 1.5656 0.6625 0.8580
H 1.2412 0.3785 1.8572
H 2.6386 0.5028 0.7726
H -0.9735 1.1023 -0.2775
SMILES: C[C@H](O)/C=C/S